Computed conformers of C=C/C=N\C[N+](=O)[O-] (gas phase, atoms numbered as in the SMILES, hydrogens last, ±0.1 kcal/mol)

conformer,shape,ΔE (kcal/mol)
1,C1-C2-C3-N4 178°; C3-N4-C5-N6 82°; N4-C5-N6-O7 148°,0.00
2,C1-C2-C3-N4 180°; C3-N4-C5-N6 180°; N4-C5-N6-O7 89°,0.09
3,C1-C2-C3-N4 -52°; C3-N4-C5-N6 107°; N4-C5-N6-O7 139°,2.50
4,C1-C2-C3-N4 39°; C3-N4-C5-N6 149°; N4-C5-N6-O7 137°,2.60